Computed electron affinities of radicals (gas phase, 298.15 K, ±2 kJ/mol):

radical	anion	electron affinity (kJ/mol)
CCCO[CH]S(C)(=O)=O	CCCO[CH-]S(C)(=O)=O	171.2
CCCOC[S]	CCCOC[S-]	212.9
[CH2]S(=O)(=O)COCCC	[CH2-]S(=O)(=O)COCCC	224.1